**Computed enthalpies of isomers of C9H16O2Si (gas phase, 298.15 K, ±0.5 kcal/mol)**

isomer: ΔH relative to the lowest isomer listed (kcal/mol)
C[Si](C)(C)/C=C/C(=O)C[C@H]1CO1: 29.7
C#C[C@H](O)CC(=O)C[Si](C)(C)C: 26.7
C=CC(=O)/C=C/[C@H](O)[Si](C)(C)C: 19.1
C[Si](C)(C)C=C=CCCC(=O)O: 4.0
CC(=O)CC(=O)/C=C/[Si](C)(C)C: 0.0